# Bonds broken and formed, computed (isolated molecules, 298.15 K, bond dissociation enthalpies in kcal/mol, ±0.5 kcal/mol)

O=C(O)N1CCOC(O)C1 + C (methane) → CO (methanol) + O=C(O)N1CCOCC1: ΔH 15.3 kcal/mol
  broken: O-C in O=C(O)N1CCOC(O)C1 99.7, C-H in C (methane) 104.7
  formed: O-C in CO (methanol) 91.8, C-H in O=C(O)N1CCOCC1 97.3